## Reaction thermochemistry, calculated (gas phase, 298.15 K, ±0.7 kcal/mol)

reaction: ΔH (kcal/mol), Gibbs energy of reaction (kcal/mol), log10 K
Nc1cnccc1CO + 2 water (O) = O=[N+]([O-])c1cnccc1CO + 3 hydrogen ([H][H]): 114.3, 111.1, -81.4
O=[N+]([O-])c1cnc(Cl)cc1CO + hydrogen chloride (Cl) = O=[N+]([O-])c1cnccc1CO + chlorine (ClCl): 29.7, 29.2, -21.4
O=[N+]([O-])c1cncc([N+](=O)[O-])c1CO + water (O) = O=[N+]([O-])c1cnccc1CO + nitric acid (O[N+](=O)[O-]): 21.1, 19.7, -14.4
O=[N+]([O-])c1nccc(CO)c1[N+](=O)[O-] + water (O) = O=[N+]([O-])c1cnccc1CO + nitric acid (O[N+](=O)[O-]): 20.4, 19.1, -14.0
O=Cc1ccncc1[N+](=O)[O-] + hydrogen ([H][H]) = O=[N+]([O-])c1cnccc1CO: -20.5, -11.3, 8.3
methanol (CO) + Cc1ccncc1[N+](=O)[O-] = O=[N+]([O-])c1cnccc1CO + methane (C): -4.8, -2.3, 1.7
O=[N+]([O-])c1c(CO)ccnc1Cl + hydrogen chloride (Cl) = O=[N+]([O-])c1cnccc1CO + chlorine (ClCl): 25.7, 25.4, -18.6
O=[N+]([O-])c1cnccc1C(O)Cl + hydrogen chloride (Cl) = O=[N+]([O-])c1cnccc1CO + chlorine (ClCl): 30.4, 29.6, -21.7